Geometry (computed, gas phase, Å, at the energy minimum)

17
C6H6ClNO3
C 0.9813 -1.2505 -0.1097
O -1.5483 0.8285 -1.6487
O 1.4930 -1.0187 1.0975
O 1.2915 -2.1742 -0.8230
C -2.0774 2.6458 -0.1241
H 2.7700 -1.6711 2.5087
N -0.4162 0.8433 0.2706
H -2.1098 3.3331 -0.9630
H 3.3148 -1.9804 0.8353
C 2.4677 -1.9817 1.5160
C -0.0253 -0.2477 -0.4956
H 2.0288 -2.9754 1.5376
H -0.7402 -0.8900 -2.5149
H -1.6322 3.1174 0.7435
C -0.7219 -0.2465 -1.6569
C -1.3063 1.4303 -0.4545
Cl -3.7694 2.2378 0.2815

Structure: COC(=O)c1coc(CCl)n1

18
C7H5ClN2O3
N -4.7356 2.3634 -0.3350
H -0.8500 -1.1724 -1.5932
H -2.0456 3.1704 0.9759
C -0.7494 -0.3633 -0.8962
O 2.2906 -0.4223 1.0695
C 1.4531 -0.7678 0.2767
C -0.2612 1.1599 0.6577
C 0.2056 -0.0383 0.0115
C -1.4477 1.4478 0.0754
N -2.3119 2.5149 0.2589
H 3.6102 -2.0246 -0.5432
O 1.5408 -1.8717 -0.4815
Cl 0.4545 2.0832 1.8975
H 2.8245 -2.9361 0.7568
O -1.7652 0.5455 -0.8715
H 2.6589 -3.4844 -0.9353
C 2.7436 -2.6252 -0.2810
C -3.6152 2.4210 -0.0429

Structure: COC(=O)c1coc(NC#N)c1Cl

44
C14H21NO5S3
S 1.4947 1.6648 1.4359
C 0.1832 1.5488 -0.8930
O 2.9029 -3.7199 -2.2398
O -2.6943 0.0485 -1.0548
H 0.2159 3.5761 3.1718
H -3.1207 -3.0431 0.5210
H -4.1222 -1.5801 0.7586
O 3.0338 -2.5256 -0.3433
C 0.9649 -2.6726 -1.5273
C 1.1309 0.6744 -0.0818
S -2.7756 -1.3784 -1.1011
H 2.8691 -0.3488 -0.3326
H 0.6328 3.7846 0.7784
H -0.6838 1.2148 3.2130
C 4.2856 -4.0486 -2.0604
H 2.7937 1.0921 -1.1361
C 0.1514 2.8833 1.1646
C 0.0540 -1.8144 -0.8101
H 4.8894 -3.1452 -2.0562
S 0.3223 -0.8204 0.6133
H -2.3888 -1.5462 1.2073
H -1.9511 4.7615 3.1623
H -0.9626 5.2842 1.7964
O -3.6484 -2.0298 -2.0241
H -1.3109 3.0462 -0.4314
H -0.3656 0.9442 -1.6136
H 0.4807 -4.0027 -3.2505
C 0.2250 -3.2916 -2.4871
C -0.7292 2.2755 0.0740
C -3.1281 -1.9569 0.5246
C -1.1569 -2.0144 -1.4124
H -1.4284 1.5599 0.5018
C -1.4948 4.4359 2.2279
H 4.5441 -4.6791 -2.9028
N 2.2668 0.2737 -0.8572
H -1.6703 2.3834 4.0983
C -1.3169 2.0949 3.1085
H -2.1899 1.8215 2.5149
H 0.8015 2.2630 -1.4456
C 2.3930 -2.9305 -1.2801
C -0.5602 3.2540 2.4709
H 4.4286 -4.5789 -1.1227
O -1.0661 -2.9159 -2.4255
H -2.2994 4.1577 1.5459

Structure: COC(=O)c1coc(S(C)(=O)=O)c1S[C@@]1(N)CC[C@@H](C(C)C)S1

44
C14H21NO5S3
C 0.7486 -3.2745 3.7128
H -1.7156 1.2393 -5.1464
C -0.5648 1.5820 -1.6747
H 0.4280 0.8939 1.1552
H 2.1132 -2.5100 2.2384
C 0.1486 -2.5218 1.3822
H 0.5661 -2.3078 4.1774
O 0.8147 2.4205 -5.2267
O -1.8077 1.8305 1.1324
C 0.7191 -0.1494 1.0614
N 1.9145 0.0200 -1.0569
S 0.4883 1.3499 -4.3412
H 2.7686 -0.3086 -0.6253
O -1.8634 4.0496 0.7781
C -0.0994 2.0971 -2.8515
H -0.7998 4.8759 -1.5086
C -0.6812 3.8212 -1.6748
H -3.4128 3.6296 2.0949
O 1.4666 0.3609 -4.0051
C -0.9571 2.7342 -0.9019
S -0.7440 -0.1344 -1.3444
C -0.2468 -1.0874 1.7547
C -0.9342 0.5109 -4.9502
H -0.2447 -0.9440 2.8336
H 2.3892 -4.9784 2.3756
H -1.2386 -0.2283 -4.2137
H 1.7291 -0.2607 1.4674
H -1.2539 -0.8753 1.3970
H 1.9361 -0.1801 -2.0499
O -0.1687 3.4545 -2.8629
H -0.1772 -3.8522 3.7580
H 1.9882 -4.4905 0.7280
C -1.5762 2.7828 0.4320
C -2.4780 4.1828 2.0656
H -2.6546 5.2442 2.1931
H -0.7281 -3.1731 1.4001
H 0.7484 -5.1994 1.7690
C 0.7814 -0.5512 -0.4049
H -1.8155 3.8065 2.8405
C 1.2289 -3.1542 2.2683
C 1.6153 -4.5349 1.7498
H -0.6164 0.0287 -5.8730
H 1.4933 -3.7956 4.3141
S 0.6926 -2.4030 -0.3674

Structure: COC(=O)c1coc(S(C)(=O)=O)c1S[C@@]1(N)CC[C@H](C(C)C)S1

23
C10H9NO3
H -3.7322 -1.5043 -0.1007
H -1.2664 -4.0821 0.6124
C 2.3332 3.8189 -0.5073
N -3.2031 -2.2253 0.3618
C -1.8242 -2.0453 0.2976
C 1.0087 -1.5636 0.2848
O 2.5295 1.2411 -0.1025
H -1.4799 2.3478 -0.3706
C -0.9023 -3.0736 0.4667
H 1.1470 -3.6711 0.5941
C 0.0965 -0.5185 0.1113
C 0.1894 0.9064 -0.1085
C -1.0854 1.3615 -0.2083
C 1.4169 1.6972 -0.2027
C 0.4793 -2.8321 0.4592
H 2.0711 -1.3790 0.2782
O 1.1623 3.0011 -0.4141
H 2.9091 3.7595 0.4125
H 2.9550 3.4961 -1.3379
H -3.5102 -3.1444 0.0914
O -1.9963 0.3656 -0.0728
C -1.2678 -0.7829 0.1238
H 1.9699 4.8270 -0.6682

Structure: COC(=O)c1coc2c(N)cccc12

19
C8H7FO2S
C 0.4720 1.2008 -1.3493
H 0.2031 2.3444 -3.9087
C -1.0650 -0.6460 -0.7332
C -1.0417 -2.6507 2.9554
H -1.8440 -3.3771 2.9012
H -1.2067 -1.9540 3.7728
C 0.6876 0.7318 -0.0821
C -0.1936 -0.3276 0.2723
F 1.6807 3.7126 -3.7582
H -0.0840 -3.1447 3.0964
H -1.8281 -1.4048 -0.7232
O -1.0640 -1.9617 1.7008
H 1.4432 1.1193 0.5838
O 0.6441 -0.7106 2.4581
H 1.9951 2.7393 -1.4314
C -0.1394 -0.9945 1.5858
C 0.9592 2.7148 -3.2318
C 1.2013 2.2741 -2.0008
S -0.8197 0.3346 -2.1079

Structure: COC(=O)c1csc(/C=C/F)c1